Proton affinities (computed, isolated molecules, 298.15 K, from a machine-learned potential, ±2 kJ/mol)

**N#CC1CCCC(N)N1**

{"ion_formed": "N#CC1CCCC(N)[NH2+]1", "atom": "N", "proton_affinity_kj_per_mol": 909.5}
{"ion_formed": "N#CC1CCCC([NH3+])N1", "atom": "N", "proton_affinity_kj_per_mol": 904.8}
{"ion_formed": "[NH+]#CC1CCCC(N)N1", "atom": "N", "proton_affinity_kj_per_mol": 808.5}

**CS(=O)(=O)CC=CC(=O)CCO**

{"ion_formed": "CS(=O)(=O)CC=CC(=O)CC[OH2+]", "atom": "O", "proton_affinity_kj_per_mol": 880.8}
{"ion_formed": "CS(=O)(=O)CC=CC(=[OH+])CCO", "atom": "O", "proton_affinity_kj_per_mol": 879.8}
{"ion_formed": "CS(=O)(=[OH+])CC=CC(=O)CCO", "atom": "O", "proton_affinity_kj_per_mol": 852.2}